**Bond lengths and angles of CC(=O)[C@@H]1N[C@H](C(C)(C)C)C[C@H](C)S1 (calculated, gas phase, atoms numbered as in the SMILES, hydrogens last)**

bond: length (Å)
- C1-C2: 1.502
- C2=O3: 1.209
- C2-C4: 1.522
- C4-N5: 1.421
- N5-C6: 1.458
- C6-C7: 1.545
- C7-C8: 1.529
- C7-C9: 1.529
- C7-C10: 1.529
- C6-C11: 1.531
- C11-C12: 1.523
- C12-C13: 1.519
- C12-S14: 1.816
- S14-C4: 1.856

angle: value (degrees)
- C1-C2-O3: 123.1
- C1-C2-C4: 116.8
- O3-C2-C4: 120.1
- C2-C4-N5: 110.4
- C2-C4-S14: 104.3
- N5-C4-S14: 115.1
- C4-N5-C6: 115.7
- N5-C6-C7: 109.7
- N5-C6-C11: 112.8
- C7-C6-C11: 114.5
- C6-C7-C8: 108.8
- C6-C7-C9: 111.6
- C6-C7-C10: 110.0
- C8-C7-C9: 109.1